Reaction energies, computed (isolated molecules, 298.15 K, machine-learned potential, ±4 kJ/mol)

reaction: type, reaction enthalpy (kJ/mol)
- C#Cc1cccc(NC(=O)CC2CC2)c1 + O[N+](=O)[O-] → C#Cc1cccc(NC(=O)CC2CC2)c1[N+](=O)[O-] + O: nitration of the aromatic ring with nitric acid, -108.8
- C#Cc1cccc(NC(=O)CC2CC2)c1 + ClCl → C#Cc1cccc(NC(=O)C(Cl)C2CC2)c1 + Cl: chlorination of a saturated carbon, -121.1
- C#Cc1cccc(NC(=O)CC=C)c1 + O → C#Cc1cccc(N)c1 + C=CCC(=O)O: hydrolysis of the C(=O)-N bond, 11.9
- C#Cc1cccc(NC(=O)CC=C)c1 + O[N+](=O)[O-] → C#Cc1cc(NC(=O)CC=C)ccc1[N+](=O)[O-] + O: nitration of the aromatic ring with nitric acid, -108.4